**Computed reaction enthalpies from bond strengths (gas phase, 298.15 K, bond dissociation enthalpies in kJ/mol, machine-learned potential, ±3 kJ/mol)**

C=Cc1cc(Cc2ccccc2)on1 + CCl -> C + C=Cc1cc(C(Cl)c2ccccc2)on1: ΔH -6.4 kJ/mol
  broken: H-C in C=Cc1cc(Cc2ccccc2)on1 343.8, C-Cl in CCl 349.7
  formed: H-C in C 438.0, C-Cl in C=Cc1cc(C(Cl)c2ccccc2)on1 261.9